## Calculated acidities (gas phase, 298.15 K, ±2 kJ/mol)

### CC(=O)Nc1nc(C=O)cs1

ion formed: atom | deprotonation enthalpy (kJ/mol)
- CC(=O)[N-]c1nc(C=O)cs1: N | 1386.0
- [CH2-]C(=O)Nc1nc(C=O)cs1: C | 1476.4

### Cc1cccc2ccc(S)cc12

- Cc1cccc2ccc([S-])cc12: S | 1405.0